Computed forces (hartree/bohr, ±0.00018) and positions (bohr), distorted molecules. Atoms in the order of the SMILES, hydrogens last

# OC/C=C\C=N\OC(F)(F)F

Energy above the relaxed shape: 0.0200 hartree

17
forces, positions
O -0.0010 -0.0004 0.0003 3.754 1.967 -2.206
C 0.0043 -0.0018 0.0020 5.370 0.535 -0.630
C 0.0403 -0.0387 0.0420 3.941 -1.092 1.171
C 0.0042 -0.0032 0.0036 1.447 -1.385 1.512
C -0.0001 0.0011 -0.0014 -0.580 -0.135 0.150
N 0.0002 -0.0002 0.0003 -2.836 -0.716 0.804
O 0.0005 0.0002 0.0000 -4.556 0.668 -0.724
C -0.0004 -0.0001 -0.0003 -6.951 0.079 -0.017
F -0.0001 0.0001 0.0000 -7.466 -2.359 -0.297
F 0.0000 0.0001 0.0000 -7.428 0.689 2.368
F 0.0003 -0.0002 0.0005 -8.467 1.398 -1.504
H 0.0001 -0.0002 0.0003 4.781 2.938 -3.338
H -0.0001 0.0000 0.0001 6.599 -0.689 -1.760
H 0.0000 0.0000 -0.0001 6.603 1.778 0.475
H -0.0475 0.0435 -0.0473 5.418 -2.419 2.620
H -0.0004 0.0002 -0.0002 0.822 -2.691 2.955
H -0.0002 -0.0003 0.0003 -0.203 1.211 -1.340

# CC#C/C=C\[C@H](C=O)SC

Energy above the relaxed shape: 0.0367 hartree

20
forces, positions
C 0.0401 -0.0217 0.0795 -4.158 2.091 -6.204
C 0.0034 0.0153 0.0101 -2.720 2.438 -3.814
C -0.0073 -0.0162 -0.0236 -1.580 2.893 -1.857
C -0.0104 0.0353 -0.0021 -0.059 3.218 0.332
C -0.0200 -0.0289 -0.0332 0.489 1.452 2.029
C 0.0020 0.0031 0.0153 -0.266 -1.264 1.673
C 0.0142 0.0288 0.0491 -0.652 -2.701 4.109
O -0.0295 -0.0392 -0.0607 0.218 -1.843 6.171
S 0.0146 0.0015 -0.0133 2.114 -3.217 0.203
C -0.0171 -0.0344 -0.0340 4.952 -2.451 2.034
H -0.0086 -0.0421 -0.0171 -3.993 0.184 -6.560
H -0.0676 0.0131 0.0099 -5.925 2.755 -6.003
H 0.0416 0.0432 -0.0638 -3.391 3.094 -7.580
H 0.0030 -0.0154 0.0012 0.432 5.221 0.674
H 0.0217 0.0092 0.0347 1.544 1.875 3.602
H -0.0040 0.0028 -0.0022 -1.879 -1.511 0.434
H 0.0134 0.0177 0.0122 -1.687 -4.568 3.836
H 0.0056 0.0072 -0.0027 6.275 -3.842 1.290
H 0.0058 0.0187 0.0001 5.556 -0.564 1.833
H -0.0011 0.0020 0.0404 4.498 -3.101 3.829

# CC(=O)O[C@H](Cc1ccc(N)cc1)OC(F)(F)F

Energy above the relaxed shape: 0.2478 hartree

30
forces, positions
C -0.1379 -0.0766 -0.1013 2.326 -4.891 2.749
C -0.1490 -0.0347 0.0029 0.367 -2.983 2.710
O 0.0756 -0.0031 -0.0032 -1.993 -3.321 2.364
O 0.0438 0.0343 -0.0138 1.103 -0.755 3.353
C 0.1109 0.0713 0.0393 -0.534 1.261 3.082
C -0.0146 -0.0497 -0.0195 0.511 3.365 1.258
C 0.0191 0.0168 -0.0332 0.329 2.211 -1.409
C 0.0163 0.0051 0.0645 -2.055 2.346 -2.965
C 0.0230 -0.0394 -0.0581 -2.249 1.150 -5.171
C -0.1707 0.0881 0.0353 0.090 -0.237 -6.339
N -0.3162 0.1812 -0.0250 0.080 -0.964 -8.690
C 0.2154 -0.0292 0.0828 2.012 0.030 -4.998
C -0.0472 -0.0065 0.0539 2.535 1.248 -2.656
O 0.0179 0.0340 -0.0271 -0.173 2.454 5.597
C -0.1017 -0.0911 0.0380 -1.584 1.727 7.371
F 0.0133 0.0226 -0.0230 -4.200 1.773 6.919
F 0.0320 0.0402 0.0197 -1.429 2.749 9.558
F 0.0264 0.0009 -0.0111 -1.461 -0.842 7.914
H 0.0935 0.0034 0.1417 3.141 -4.883 4.297
H 0.0658 0.0137 -0.0637 3.199 -4.454 1.155
H 0.0128 0.0474 0.0122 1.470 -6.928 2.358
H -0.0901 -0.0281 -0.0149 -2.324 0.835 2.894
H -0.0093 -0.0014 0.0010 2.472 3.836 1.742
H -0.0025 0.0090 0.0092 -0.748 4.958 1.299
H 0.0258 -0.0068 -0.0055 -3.841 3.184 -2.160
H 0.0199 -0.0003 0.0044 -4.116 1.121 -6.151
H 0.0764 0.0137 0.0079 -1.942 -1.529 -9.202
H 0.2305 -0.2460 -0.0712 1.132 -2.050 -8.927
H -0.0364 0.0205 -0.0067 3.893 -1.043 -5.524
H -0.0428 0.0107 -0.0355 4.410 0.923 -1.458

# CO/C(CCCl)=N\CCC(C)=O

Energy above the relaxed shape: 0.2655 hartree

26
forces, positions
C 0.1343 -0.0534 0.0609 -2.519 3.508 4.198
O 0.0187 0.0056 -0.0575 -1.528 2.957 1.871
C -0.0534 -0.0144 0.3012 0.416 1.362 1.298
C -0.1087 0.1280 0.0330 1.678 -0.223 3.829
C 0.0550 -0.0106 -0.0214 3.661 -1.849 3.022
Cl 0.0020 -0.0130 -0.0047 5.137 -2.928 5.895
N 0.0761 -0.0536 -0.1841 1.224 0.666 -0.576
C -0.0598 0.0752 -0.0173 0.123 1.839 -2.643
C 0.0168 -0.0887 -0.0072 -2.303 0.641 -3.405
C -0.0611 0.0589 0.1077 -1.980 -2.490 -3.941
C 0.0012 -0.2831 0.2779 0.205 -3.065 -5.398
O 0.0394 0.0073 -0.0563 -3.337 -3.735 -2.445
H -0.0965 0.1116 -0.0237 -3.687 4.835 4.026
H -0.0232 -0.0468 0.0227 -3.448 1.996 4.947
H -0.0192 -0.0177 -0.0328 -1.089 4.251 5.743
H 0.0229 -0.0339 -0.0185 2.007 1.587 5.061
H 0.0385 -0.0082 -0.0437 0.002 -0.866 5.242
H 0.0175 -0.0025 0.0100 2.743 -3.323 1.858
H -0.0448 -0.0160 0.0220 5.356 -0.926 1.889
H 0.0271 -0.0393 -0.0271 -0.591 3.919 -1.983
H 0.0268 0.0099 -0.0199 1.252 1.849 -4.263
H -0.0238 0.0080 0.0345 -3.655 0.456 -2.006
H -0.0135 0.0302 -0.0423 -3.219 1.282 -4.987
H 0.0282 0.0098 0.0157 1.737 -2.570 -4.260
H -0.0106 0.1634 -0.3100 0.091 -2.251 -6.754
H 0.0101 0.0735 -0.0193 0.140 -5.536 -5.326